Bond dissociation enthalpy by substituent, computed (isolated molecules, 298.15 K, machine-learned potential, ±2 kJ/mol)

substituent,molecule,product,bond dissociation enthalpy (kJ/mol)
methyl,C=Cc1ccc2ccc(C)cc2n1,C=Cc1c[c]c2ccc(C)cc2n1 + [H],470.0
hydroxy,C=Cc1ccc2ccc(O)cc2n1,C=Cc1c[c]c2ccc(O)cc2n1 + [H],470.2
hydroxymethyl,C=Cc1ccc2ccc(CO)cc2n1,C=Cc1c[c]c2ccc(CO)cc2n1 + [H],470.4
fluoro,C=Cc1ccc2ccc(F)cc2n1,C=Cc1c[c]c2ccc(F)cc2n1 + [H],470.8
methylsulfonyl,C=Cc1ccc2ccc(S(C)(=O)=O)cc2n1,C=Cc1c[c]c2ccc(S(C)(=O)=O)cc2n1 + [H],471.6
trifluoromethyl,C=Cc1ccc2ccc(C(F)(F)F)cc2n1,C=Cc1c[c]c2ccc(C(F)(F)F)cc2n1 + [H],471.6
cyano,C=Cc1ccc2ccc(C#N)cc2n1,C=Cc1c[c]c2ccc(C#N)cc2n1 + [H],472.0
nitro,C=Cc1ccc2ccc([N+](=O)[O-])cc2n1,C=Cc1c[c]c2ccc([N+](=O)[O-])cc2n1 + [H],472.3